# Computed conformers (isolated molecules, atoms numbered as in the SMILES, hydrogens last, ±0.1 kcal/mol)

## CC(C)(CCN(/C=N/O)[C@@H]1CCC[C@@H]2CC[C@H]21)c1ccccc1

conformer: shape | ΔE (kcal/mol)
- 1: C1-C2-C4-C5 -59°; C2-C4-C5-N6 -163°; C4-C5-N6-C7 -84°; C5-N6-C7-N8 7°; C7-N8-O9-H35 -179°; N6 on C10 equatorial; C15 on C14 equatorial; C16 on C17 equatorial | 0.00
- 2: C1-C2-C4-C5 175°; C2-C4-C5-N6 -179°; C4-C5-N6-C7 83°; C5-N6-C7-N8 -7°; C7-N8-O9-H35 -174°; N6 on C10 equatorial; C15 on C14 equatorial; C16 on C17 equatorial | 2.01
- 3: C1-C2-C4-C5 -76°; C2-C4-C5-N6 65°; C4-C5-N6-C7 74°; C5-N6-C7-N8 -8°; C7-N8-O9-H35 -178°; N6 on C10 equatorial; C15 on C14 equatorial; C16 on C17 equatorial | 2.09
- 4: C1-C2-C4-C5 61°; C2-C4-C5-N6 168°; C4-C5-N6-C7 100°; C5-N6-C7-N8 162°; C7-N8-O9-H35 178°; N6 on C10 equatorial; C15 on C14 equatorial; C16 on C17 equatorial | 2.43
- 5: C1-C2-C4-C5 170°; C2-C4-C5-N6 78°; C4-C5-N6-C7 73°; C5-N6-C7-N8 152°; C7-N8-O9-H35 -179°; N6 on C10 equatorial; C15 on C14 equatorial; C16 on C17 equatorial | 3.71

## CC(C)(CCN(/C=N/O)[C@@H]1CCC[C@H]2CC[C@@H]21)c1ccccc1

- 1: C1-C2-C4-C5 71°; C2-C4-C5-N6 -173°; C4-C5-N6-C7 78°; C5-N6-C7-N8 -5°; C7-N8-O9-H35 -179°; N6 on C10 axial; C15 on C14 equatorial; C16 on C17 equatorial | 0.00
- 2: C1-C2-C4-C5 -174°; C2-C4-C5-N6 -179°; C4-C5-N6-C7 -73°; C5-N6-C7-N8 -7°; C7-N8-O9-H35 178°; N6 on C10 axial; C15 on C14 equatorial; C16 on C17 equatorial | 0.59
- 3: C1-C2-C4-C5 -59°; C2-C4-C5-N6 177°; C4-C5-N6-C7 76°; C5-N6-C7-N8 -5°; C7-N8-O9-H35 -179°; N6 on C10 axial; C15 on C14 equatorial; C16 on C17 equatorial | 0.71
- 4: C1-C2-C4-C5 69°; C2-C4-C5-N6 -180°; C4-C5-N6-C7 -82°; C5-N6-C7-N8 9°; C7-N8-O9-H35 179°; N6 on C10 axial; C15 on C14 equatorial; C16 on C17 equatorial | 1.54
- 5: C1-C2-C4-C5 61°; C2-C4-C5-N6 69°; C4-C5-N6-C7 68°; C5-N6-C7-N8 -1°; C7-N8-O9-H35 -177°; N6 on C10 axial; C15 on C14 equatorial; C16 on C17 equatorial | 2.23

## CC(C)(CCN(/C=N\O)[C@@H]1CCC[C@@H]2CC[C@H]21)c1ccccc1

- 1: C1-C2-C4-C5 -174°; C2-C4-C5-N6 -72°; C4-C5-N6-C7 -61°; C5-N6-C7-N8 -21°; C7-N8-O9-H35 -178°; N6 on C10 equatorial; C15 on C14 equatorial; C16 on C17 equatorial | 0.00
- 2: C1-C2-C4-C5 -65°; C2-C4-C5-N6 -179°; C4-C5-N6-C7 -87°; C5-N6-C7-N8 1°; C7-N8-O9-H35 178°; N6 on C10 equatorial; C15 on C14 equatorial; C16 on C17 equatorial | 0.56
- 3: C1-C2-C4-C5 173°; C2-C4-C5-N6 170°; C4-C5-N6-C7 90°; C5-N6-C7-N8 -11°; C7-N8-O9-H35 179°; N6 on C10 equatorial; C15 on C14 equatorial; C16 on C17 equatorial | 0.64
- 4: C1-C2-C4-C5 -61°; C2-C4-C5-N6 -169°; C4-C5-N6-C7 -67°; C5-N6-C7-N8 177°; C7-N8-O9-H35 -178°; N6 on C10 equatorial; C15 on C14 equatorial; C16 on C17 equatorial | 1.24
- 5: C1-C2-C4-C5 -166°; C2-C4-C5-N6 -64°; C4-C5-N6-C7 106°; C5-N6-C7-N8 -164°; C7-N8-O9-H35 177°; N6 on C10 equatorial; C15 on C14 equatorial; C16 on C17 equatorial | 1.71

## CC(=O)OC[C@@H](N=O)S(C)(=O)=O

- 1: C1-C2-O4-C5 -171°; C2-O4-C5-C6 104°; O4-C5-C6-N7 177°; C5-C6-N7-O8 -109°; C5-C6-S9-C10 -59° | 0.00
- 2: C1-C2-O4-C5 -178°; C2-O4-C5-C6 78°; O4-C5-C6-N7 60°; C5-C6-N7-O8 -109°; C5-C6-S9-C10 -65° | 0.92
- 3: C1-C2-O4-C5 177°; C2-O4-C5-C6 -100°; O4-C5-C6-N7 70°; C5-C6-N7-O8 -104°; C5-C6-S9-C10 -66° | 1.02
- 4: C1-C2-O4-C5 180°; C2-O4-C5-C6 78°; O4-C5-C6-N7 81°; C5-C6-N7-O8 -128°; C5-C6-S9-C10 82° | 1.13
- 5: C1-C2-O4-C5 179°; C2-O4-C5-C6 177°; O4-C5-C6-N7 -59°; C5-C6-N7-O8 -67°; C5-C6-S9-C10 -77° | 1.23

## c1ccc(O[C@@H]2CC[C@@H]2C2CC2)cc1

- 1: C3-C4-O5-C6 4°; C4-O5-C6-C7 178°; C8-C9-C10-C11 163° | 0.00
- 2: C3-C4-O5-C6 -1°; C4-O5-C6-C7 180°; C8-C9-C10-C11 -20° | 0.76
- 3: C3-C4-O5-C6 -180°; C4-O5-C6-C7 -74°; C8-C9-C10-C11 94° | 1.30
- 4: C3-C4-O5-C6 -2°; C4-O5-C6-C7 -175°; C8-C9-C10-C11 86° | 1.32
- 5: C3-C4-O5-C6 -177°; C4-O5-C6-C7 180°; C8-C9-C10-C11 -39° | 1.75

## c1ccc(O[C@@H]2CC[C@H]2C2CC2)cc1

- 1: C3-C4-O5-C6 3°; C4-O5-C6-C7 -78°; C8-C9-C10-C11 -94° | 0.00
- 2: C3-C4-O5-C6 -175°; C4-O5-C6-C7 -80°; C8-C9-C10-C11 140° | 0.29
- 3: C3-C4-O5-C6 1°; C4-O5-C6-C7 -77°; C8-C9-C10-C11 -34° | 0.34
- 4: C3-C4-O5-C6 5°; C4-O5-C6-C7 -80°; C8-C9-C10-C11 38° | 0.35